# Bond strengths (calculated, isolated molecules, 298.15 K, some bonds left out, ±2 kJ/mol)

## Fc1ccc(C2NC2Br)cc1

bond: radicals formed | bond dissociation enthalpy (kJ/mol)
C-F: fluorine atom, [F] + BrC1NC1c1cc[c]cc1 | 530
C-H: Fc1[c]cc(C2NC2Br)cc1 + hydrogen atom, [H] | 482
C-H: Fc1c[c]c(C2NC2Br)cc1 + hydrogen atom, [H] | 478
C-C: Fc1cc[c]cc1 + BrC1[CH]N1 | 469
C-H: Fc1ccc(C2N[C]2Br)cc1 + hydrogen atom, [H] | 430
N-H: Fc1ccc(C2[N]C2Br)cc1 + hydrogen atom, [H] | 407
C-H: Fc1ccc([C]2NC2Br)cc1 + hydrogen atom, [H] | 404
C-Br: Fc1ccc(C2[CH]N2)cc1 + bromine atom, [Br] | 317

## CC(=O)C1CC1C=COC(F)(F)F

C-F: CC(=O)C1CC1C=CO[C](F)F + fluorine atom, [F] | 541
C-C: CC(=O)C1[CH]C1 + [CH]=COC(F)(F)F | 481
C-H: CC(=O)C1CC1C=[C]OC(F)(F)F + hydrogen atom, [H] | 474
C-O: [CH]=CC1CC1C(C)=O + [O]C(F)(F)F | 463
C-H: CC(=O)C1CC1[C]=COC(F)(F)F + hydrogen atom, [H] | 463
C-H: CC(=O)C1[CH]C1C=COC(F)(F)F + hydrogen atom, [H] | 458
C-H: CC(=O)[C]1CC1C=COC(F)(F)F + hydrogen atom, [H] | 443
C-H: CC(=O)C1C[C]1C=COC(F)(F)F + hydrogen atom, [H] | 409
C-H: [CH2]C(=O)C1CC1C=COC(F)(F)F + hydrogen atom, [H] | 404
C-C: acetyl radical, C[C]=O + FC(F)(F)OC=CC1[CH]C1 | 400
C-C: methyl radical, [CH3] + O=[C]C1CC1C=COC(F)(F)F | 360
C-O: CC(=O)C1CC1C=C[O] + F[C](F)F | 319

## COC1Nc2nnncc2C1Cl

C-H: COC1Nc2nnn[c]c2C1Cl + hydrogen atom, [H] | 456
N-H: COC1[N]c2nnncc2C1Cl + hydrogen atom, [H] | 413
C-H: [CH2]OC1Nc2nnncc2C1Cl + hydrogen atom, [H] | 405
C-O: methyl radical, [CH3] + [O]C1Nc2nnncc2C1Cl | 362
C-H: COC1Nc2nnncc2[C]1Cl + hydrogen atom, [H] | 350
C-O: methoxy radical, C[O] + ClC1[CH]Nc2nnncc21 | 332
C-Cl: COC1[CH]c2cnnnc2N1 + chlorine atom, [Cl] | 285

## CCc1ccc2cc(C3CC3)oc2c1

C-C: CCc1ccc2c[c]oc2c1 + [CH]1CC1 | 512
C-H: CCc1ccc2[c]c(C3CC3)oc2c1 + hydrogen atom, [H] | 503
C-H: CCc1[c]c2oc(C3CC3)cc2cc1 + hydrogen atom, [H] | 480
C-H: CCc1c[c]c2cc(C3CC3)oc2c1 + hydrogen atom, [H] | 473
C-H: CCc1[c]cc2cc(C3CC3)oc2c1 + hydrogen atom, [H] | 473
C-H: CCc1ccc2cc(C3[CH]C3)oc2c1 + hydrogen atom, [H] | 455
C-C: ethyl radical, [CH2]C + [c]1ccc2cc(C3CC3)oc2c1 | 431
C-H: [CH2]Cc1ccc2cc(C3CC3)oc2c1 + hydrogen atom, [H] | 425
C-H: CCc1ccc2cc([C]3CC3)oc2c1 + hydrogen atom, [H] | 401
C-H: C[CH]c1ccc2cc(C3CC3)oc2c1 + hydrogen atom, [H] | 365
C-C: methyl radical, [CH3] + [CH2]c1ccc2cc(C3CC3)oc2c1 | 320

## CCC1CCC([Si](C)(C)C)C1

C-H: [CH2]CC1CCC([Si](C)(C)C)C1 + hydrogen atom, [H] | 423
C-H: [CH2][Si](C)(C)C1CCC(CC)C1 + hydrogen atom, [H] | 423
C-H: C[CH]C1CCC([Si](C)(C)C)C1 + hydrogen atom, [H] | 413
C-H: CCC1[CH]CC([Si](C)(C)C)C1 + hydrogen atom, [H] | 404
C-H: CC[C]1CCC([Si](C)(C)C)C1 + hydrogen atom, [H] | 399
C-H: CCC1[CH]C([Si](C)(C)C)CC1 + hydrogen atom, [H] | 398
C-H: CCC1C[CH]C([Si](C)(C)C)C1 + hydrogen atom, [H] | 397
C-Si: CCC1CCC([Si](C)C)C1 + methyl radical, [CH3] | 389
C-H: CCC1CC[C]([Si](C)(C)C)C1 + hydrogen atom, [H] | 384
C-C: methyl radical, [CH3] + [CH2]C1CCC([Si](C)(C)C)C1 | 373
C-C: ethyl radical, [CH2]C + C[Si](C)(C)C1C[CH]CC1 | 357
C-Si: CCC1C[CH]CC1 + C[Si](C)C | 357

## CC(O)=CC(=O)Cc1ccc(C)cc1

C-O: C[C]=CC(=O)Cc1ccc(C)cc1 + hydroxyl radical, [OH] | 503
C-H: CC(O)=[C]C(=O)Cc1ccc(C)cc1 + hydrogen atom, [H] | 487
C-H: CC(O)=CC(=O)Cc1c[c]c(C)cc1 + hydrogen atom, [H] | 471
C-H: CC(O)=CC(=O)Cc1[c]cc(C)cc1 + hydrogen atom, [H] | 471
C-C: [CH]=C(C)O + Cc1ccc(C[C]=O)cc1 | 461
C-C: CC(O)=CC(=O)Cc1cc[c]cc1 + methyl radical, [CH3] | 433
C-C: [CH2]C(=O)C=C(C)O + Cc1cc[c]cc1 | 405
O-H: CC([O])=CC(=O)Cc1ccc(C)cc1 + hydrogen atom, [H] | 398
C-H: [CH2]C(O)=CC(=O)Cc1ccc(C)cc1 + hydrogen atom, [H] | 381
C-H: [CH2]c1ccc(CC(=O)C=C(C)O)cc1 + hydrogen atom, [H] | 374
C-H: CC(O)=CC(=O)[CH]c1ccc(C)cc1 + hydrogen atom, [H] | 345
C-C: CC(O)=C[C]=O + [CH2]c1ccc(C)cc1 | 317

## NC(=O)N1CCOC(Cl)C1

N-H: [NH]C(=O)N1CCOC(Cl)C1 + hydrogen atom, [H] | 448
C-H: NC(=O)N1C[CH]OC(Cl)C1 + hydrogen atom, [H] | 415
C-H: NC(=O)N1CCO[C](Cl)C1 + hydrogen atom, [H] | 410
C-N: amino radical, [NH2] + O=[C]N1CCOC(Cl)C1 | 403
C-H: NC(=O)N1[CH]COC(Cl)C1 + hydrogen atom, [H] | 397
C-N: N[C]=O + ClC1C[N]CCO1 | 378
C-H: NC(=O)N1[CH]C(Cl)OCC1 + hydrogen atom, [H] | 377
C-Cl: NC(=O)N1C[CH]OCC1 + chlorine atom, [Cl] | 357

## NC(=S)CCCO

O-H: NC(=S)CCC[O] + hydrogen atom, [H] | 441
C-N: amino radical, [NH2] + OCCC[C]=S | 420
C-H: NC(=S)C[CH]CO + hydrogen atom, [H] | 415
N-H: [NH]C(=S)CCCO + hydrogen atom, [H] | 407
C-O: [CH2]CCC(N)=S + hydroxyl radical, [OH] | 403
C-H: NC(=S)CC[CH]O + hydrogen atom, [H] | 401
C-H: NC(=S)[CH]CCO + hydrogen atom, [H] | 384
C-C: [CH2]CC(N)=S + [CH2]O | 372
C-C: N[C]=S + [CH2]CCO | 365
C-C: [CH2]C(N)=S + [CH2]CO | 345